Effects of one substituent, calculated (isolated molecules, 298.15 K, ±0.6 kcal/mol)

Bond dissociation enthalpy

substituent	molecule	product	bond dissociation enthalpy (kcal/mol)
methylthio	CSc1cccc(C(=O)OCC=O)c1	CSc1cccc(C(=O)O[CH]C=O)c1 + [H]	87.7
dimethylamino	CN(C)c1cccc(C(=O)OCC=O)c1	CN(C)c1cccc(C(=O)O[CH]C=O)c1 + [H]	87.7
ethyl	CCc1cccc(C(=O)OCC=O)c1	CCc1cccc(C(=O)O[CH]C=O)c1 + [H]	87.8
tert-butyl	CC(C)(C)c1cccc(C(=O)OCC=O)c1	CC(C)(C)c1cccc(C(=O)O[CH]C=O)c1 + [H]	87.8
aminomethyl	NCc1cccc(C(=O)OCC=O)c1	NCc1cccc(C(=O)O[CH]C=O)c1 + [H]	87.9
hydroxy	O=CCOC(=O)c1cccc(O)c1	O=C[CH]OC(=O)c1cccc(O)c1 + [H]	87.9
amino	Nc1cccc(C(=O)OCC=O)c1	Nc1cccc(C(=O)O[CH]C=O)c1 + [H]	87.9
methyl	Cc1cccc(C(=O)OCC=O)c1	Cc1cccc(C(=O)O[CH]C=O)c1 + [H]	87.9
isopropyl	CC(C)c1cccc(C(=O)OCC=O)c1	CC(C)c1cccc(C(=O)O[CH]C=O)c1 + [H]	87.9
hydroxymethyl	O=CCOC(=O)c1cccc(CO)c1	O=C[CH]OC(=O)c1cccc(CO)c1 + [H]	87.9
vinyl	C=Cc1cccc(C(=O)OCC=O)c1	C=Cc1cccc(C(=O)O[CH]C=O)c1 + [H]	87.9
phenyl	O=CCOC(=O)c1cccc(-c2ccccc2)c1	O=C[CH]OC(=O)c1cccc(-c2ccccc2)c1 + [H]	87.9
mercapto	O=CCOC(=O)c1cccc(S)c1	O=C[CH]OC(=O)c1cccc(S)c1 + [H]	88.0
H	O=CCOC(=O)c1ccccc1	O=C[CH]OC(=O)c1ccccc1 + [H]	88.0
carbamoyl	NC(=O)c1cccc(C(=O)OCC=O)c1	NC(=O)c1cccc(C(=O)O[CH]C=O)c1 + [H]	88.1
acetoxy	CC(=O)Oc1cccc(C(=O)OCC=O)c1	CC(=O)Oc1cccc(C(=O)O[CH]C=O)c1 + [H]	88.1
ethynyl	C#Cc1cccc(C(=O)OCC=O)c1	C#Cc1cccc(C(=O)O[CH]C=O)c1 + [H]	88.2
methoxycarbonyl	COC(=O)c1cccc(C(=O)OCC=O)c1	COC(=O)c1cccc(C(=O)O[CH]C=O)c1 + [H]	88.2
fluoro	O=CCOC(=O)c1cccc(F)c1	O=C[CH]OC(=O)c1cccc(F)c1 + [H]	88.3
acetyl	CC(=O)c1cccc(C(=O)OCC=O)c1	CC(=O)c1cccc(C(=O)O[CH]C=O)c1 + [H]	88.4
chloro	O=CCOC(=O)c1cccc(Cl)c1	O=C[CH]OC(=O)c1cccc(Cl)c1 + [H]	88.4
bromo	O=CCOC(=O)c1cccc(Br)c1	O=C[CH]OC(=O)c1cccc(Br)c1 + [H]	88.4
formyl	O=CCOC(=O)c1cccc(C=O)c1	O=C[CH]OC(=O)c1cccc(C=O)c1 + [H]	88.4
carboxy	O=CCOC(=O)c1cccc(C(=O)O)c1	O=C[CH]OC(=O)c1cccc(C(=O)O)c1 + [H]	88.4
methoxy	COc1cccc(C(=O)OCC=O)c1	COc1cccc(C(=O)O[CH]C=O)c1 + [H]	88.6
trifluoromethyl	O=CCOC(=O)c1cccc(C(F)(F)F)c1	O=C[CH]OC(=O)c1cccc(C(F)(F)F)c1 + [H]	88.6
cyclopropyl	O=CCOC(=O)c1cccc(C2CC2)c1	O=C[CH]OC(=O)c1cccc(C2CC2)c1 + [H]	88.9
cyano	N#Cc1cccc(C(=O)OCC=O)c1	N#Cc1cccc(C(=O)O[CH]C=O)c1 + [H]	88.9
acetamido	CC(=O)Nc1cccc(C(=O)OCC=O)c1	CC(=O)Nc1cccc(C(=O)O[CH]C=O)c1 + [H]	89.0
nitro	O=CCOC(=O)c1cccc([N+](=O)[O-])c1	O=C[CH]OC(=O)c1cccc([N+](=O)[O-])c1 + [H]	89.1
methylsulfonyl	CS(=O)(=O)c1cccc(C(=O)OCC=O)c1	CS(=O)(=O)c1cccc(C(=O)O[CH]C=O)c1 + [H]	89.2

substituent	molecule	product	bond dissociation enthalpy (kcal/mol)
acetyl	COP(=O)(OC)OCCCCC(C)=O	COP(=O)(OC)OCC[CH]CC(C)=O + [H]	96.7
mercapto	COP(=O)(OC)OCCCCS	COP(=O)(OC)OCC[CH]CS + [H]	97.3
H	CCCCOP(=O)(OC)OC	C[CH]CCOP(=O)(OC)OC + [H]	98.4
chloro	COP(=O)(OC)OCCCCCl	COP(=O)(OC)OCC[CH]CCl + [H]	98.7
acetoxy	COP(=O)(OC)OCCCCOC(C)=O	COP(=O)(OC)OCC[CH]COC(C)=O + [H]	98.9
trifluoromethyl	COP(=O)(OC)OCCCCC(F)(F)F	COP(=O)(OC)OCC[CH]CC(F)(F)F + [H]	99.4
cyano	COP(=O)(OC)OCCCCC#N	COP(=O)(OC)OCC[CH]CC#N + [H]	99.7

Proton affinity

substituent	molecule	product	proton affinity (kcal/mol)
nitro	CN(C)CNC[N+](=O)[O-]	CN(C)C[NH2+]C[N+](=O)[O-]	207.9
cyano	CN(C)CNCC#N	CN(C)C[NH2+]CC#N	212.6
fluoro	CN(C)CNCF	CN(C)C[NH2+]CF	212.6
chloro	CN(C)CNCCl	CN(C)C[NH2+]CCl	212.7
bromo	CN(C)CNCBr	CN(C)C[NH2+]CBr	212.7
trifluoromethyl	CN(C)CNCC(F)(F)F	CN(C)C[NH2+]CC(F)(F)F	215.3
methylsulfonyl	CN(C)CNCS(C)(=O)=O	CN(C)C[NH2+]CS(C)(=O)=O	217.6
hydroxy	CN(C)CNCO	CN(C)C[NH2+]CO	218.8
mercapto	CN(C)CNCS	CN(C)C[NH2+]CS	220.5
acetoxy	CC(=O)OCNCN(C)C	CC(=O)OC[NH2+]CN(C)C	221.6
ethynyl	C#CCNCN(C)C	C#CC[NH2+]CN(C)C	222.7
carboxy	CN(C)CNCC(=O)O	CN(C)C[NH2+]CC(=O)O	223.2
formyl	CN(C)CNCC=O	CN(C)C[NH2+]CC=O	223.6
methoxy	COCNCN(C)C	COC[NH2+]CN(C)C	223.9
methylthio	CSCNCN(C)C	CSC[NH2+]CN(C)C	224.6
H	CNCN(C)C	C[NH2+]CN(C)C	226.1
methoxycarbonyl	COC(=O)CNCN(C)C	COC(=O)C[NH2+]CN(C)C	226.3
acetyl	CC(=O)CNCN(C)C	CC(=O)C[NH2+]CN(C)C	227.0
vinyl	C=CCNCN(C)C	C=CC[NH2+]CN(C)C	227.4
hydroxymethyl	CN(C)CNCCO	CN(C)C[NH2+]CCO	227.6
methyl	CCNCN(C)C	CC[NH2+]CN(C)C	228.4
amino	CN(C)CNCN	CN(C)C[NH2+]CN	228.4
acetamido	CC(=O)NCNCN(C)C	CC(=O)NC[NH2+]CN(C)C	228.8
carbamoyl	CN(C)CNCC(N)=O	CN(C)C[NH2+]CC(N)=O	229.0
ethyl	CCCNCN(C)C	CCC[NH2+]CN(C)C	229.4
dimethylamino	CN(C)CNCN(C)C	CN(C)C[NH2+]CN(C)C	229.7
phenyl	CN(C)CNCc1ccccc1	CN(C)C[NH2+]Cc1ccccc1	229.8
cyclopropyl	CN(C)CNCC1CC1	CN(C)C[NH2+]CC1CC1	230.3
isopropyl	CC(C)CNCN(C)C	CC(C)C[NH2+]CN(C)C	230.6
tert-butyl	CN(C)CNCC(C)(C)C	CN(C)C[NH2+]CC(C)(C)C	230.9
benzyl	CN(C)CNCCc1ccccc1	CN(C)C[NH2+]CCc1ccccc1	231.8
aminomethyl	CN(C)CNCCN	CN(C)C[NH2+]CCN	234.8